Computed bond lengths and angles of CSC/C=C\Br (gas phase, atoms numbered as in the SMILES, hydrogens last):

bond    length (Å)
C1-S2   1.800
S2-C3   1.814
C3-C4   1.488
C4=C5   1.330
C5-Br6  1.888

angle      value (degrees)
C1-S2-C3   99.3
S2-C3-C4   111.5
C3-C4-C5   127.0
C4-C5-Br6  124.1